## Conformers of C#C[C@@]1(C=O)C[C@H](Cl)CO1 (calculated, gas phase, atoms numbered as in the SMILES, hydrogens last, from a machine-learned potential, ±0.1 kcal/mol)

conformer	shape	relative energy (kcal/mol)
1	C2-C3-C4-O5 91°	0.00
2	C2-C3-C4-O5 128°	0.54
3	C2-C3-C4-O5 -132°	2.12
4	C2-C3-C4-O5 -119°	2.87